A distorted molecule, calculated positions (Å) and forces (meV/Å, ±9). Atoms in the order of the SMILES, hydrogens last

# COC(=O)/C=C/C=C\C=C\CCl

Energy above the relaxed shape: 446 meV

{"atoms": ["C", "O", "C", "O", "C", "C", "C", "C", "C", "C", "C", "Cl", "H", "H", "H", "H", "H", "H", "H", "H", "H", "H", "H"],
 "positions": [[-4.242, -2.739, -0.986], [-3.776, -1.41, -0.919], [-2.458, -1.4, -0.606], [-1.818, -2.36, -0.386], [-2.016, 0.062, -0.564], [-0.73, 0.347, -0.23], [-0.222, 1.715, -0.189], [1.078, 2.031, 0.125], [2.086, 1.138, 0.474], [3.351, 1.527, 0.748], [4.457, 0.572, 1.083], [5.094, 0.965, 2.755], [-5.304, -2.67, -1.274], [-4.152, -3.285, 0.002], [-3.739, -3.364, -1.734], [-2.714, 0.792, -0.8], [-0.058, -0.479, 0.008], [-0.907, 2.463, -0.464], [1.316, 3.085, 0.126], [1.924, 0.032, 0.544], [3.597, 2.592, 0.704], [4.116, -0.406, 1.098], [5.329, 0.726, 0.448]],
 "forces": [[-1502.0, -1525.0, 561.0], [607.0, -575.0, -39.0], [-1157.0, 3980.0, -253.0], [1441.0, -1794.0, 376.0], [2073.0, -2488.0, 638.0], [-520.0, 249.0, -172.0], [1523.0, -1535.0, 399.0], [-2707.0, 998.0, -626.0], [2062.0, -2374.0, 765.0], [101.0, 184.0, -140.0], [412.0, 2655.0, 349.0], [-208.0, -212.0, -365.0], [478.0, -15.0, 260.0], [-78.0, 816.0, -1047.0], [164.0, 467.0, 135.0], [-1171.0, 1156.0, -393.0], [-280.0, 197.0, -91.0], [-647.0, 988.0, -191.0], [221.0, 99.0, -34.0], [-231.0, 1152.0, -176.0], [43.0, -323.0, 67.0], [-415.0, -1857.0, 12.0], [-209.0, -245.0, -34.0]]}